Proton affinities (calculated, isolated molecules, 298.15 K, machine-learned potential, ±3 kJ/mol)

CC(=O)OCC(=O)Nc1cccc(C2CC2)c1

ion formed: atom | proton affinity (kJ/mol)
CC(=O)OCC(=[OH+])Nc1cccc(C2CC2)c1: O | 910

CC(=O)OCC(=O)Nc1cccc(C=O)c1

CC(=O)OCC(=[OH+])Nc1cccc(C=O)c1: O | 887
CC(=O)OCC(=O)Nc1cccc(C=[OH+])c1: O | 857

CC(=O)OCC(=O)Nc1cccc(CN)c1

CC(=O)OCC(=O)Nc1cccc(C[NH3+])c1: N | 950
CC(=O)OCC(=[OH+])Nc1cccc(CN)c1: O | 914

CC(=O)OCC(=O)Nc1cccc(Cl)c1

CC(=O)OCC(=[OH+])Nc1cccc(Cl)c1: O | 889

CC(=O)OCC(=O)Nc1cccc(OC(C)=O)c1

CC(=O)OCC(=[OH+])Nc1cccc(OC(C)=O)c1: O | 904
CC(=O)OCC(=O)Nc1cccc(OC(C)=[OH+])c1: O | 875

CC(=O)OCC(=O)Nc1ccccc1

CC(=O)OCC(=[OH+])Nc1ccccc1: O | 901